## Isomers of C12H18N2O2, calculated (isolated molecules, 298.15 K, from a machine-learned potential, ±0.03 eV)

isomer	relative enthalpy (eV)
CCO[C@H]1CCc2nnc(CCO)cc2C1	1.576
CC(C)c1ccnc(O[C@H]2NCCCO2)c1	0.711
COCNC(=O)[C@H](CCN)c1ccccc1	0.559
CN(CCCO)C(=O)Cc1ccc(N)cc1	0.272
N[C@H](CCO)C(=O)NCCc1ccccc1	0.000